Reaction enthalpies from bond strengths, calculated (isolated molecules, 298.15 K, bond dissociation enthalpies in kcal/mol, ±0.6 kcal/mol)

COCCC(=NO)c1ccc(C#N)cc1 + O (water) → N#CO + COCCC(=NO)c1ccccc1
Broken: C-C in COCCC(=NO)c1ccc(C#N)cc1 134.3, O-H in O (water) 118.6
Formed: C-O in N#CO 117.6, C-H in COCCC(=NO)c1ccccc1 112.7
ΔH = 252.9 - 230.3 = 22.6 kcal/mol